Calculated tautomers (isolated molecules, 298.15 K, machine-learned potential, ±2 kJ/mol)

| tautomer A | tautomer B | ΔH (A to B) (kJ/mol) | ΔG (A to B) (kJ/mol) | B at equilibrium (%) |
| --- | --- | --- | --- | --- |
| O=C(O)CC1C=CC2=CC=CC21 | OC(O)=CC1C=CC2=CC=CC21 | 107.7 | 106.9 | <1 |
| C=C(C)C1C2C(C=O)C12 | C=C(C)C1C2C(=CO)C12 | 77.7 | 75.9 | <1 |